Computed geometry and vibrations (gas phase, Å, at the energy minimum)

**CSc1ccc2ccc([N+](=O)[O-])cc2n1, C10H8N2O2S**

Vibrational wavenumbers, cm⁻¹: 40, 69, 88, 115, 117, 167, 206, 244, 281, 308, 327, 384, 410, 444, 477, 544, 560, 613, 625, 658, 664, 747, 753, 786, 787, 816, 835, 863, 935, 952, 966, 981, 983, 995, 996, 1088, 1138, 1153, 1172, 1222, 1268, 1305, 1357, 1368, 1384, 1420, 1450, 1464, 1470, 1482, 1538, 1583, 1620, 1642, 1669, 3063, 3163, 3166, 3184, 3188, 3203, 3238, 3242
Zero-point energy: 436.5 kJ/mol
Entropy at 298.15 K (vibrations below 60 cm^-1 counted as 60): 471.6 J/(mol K)
Rotational constants (GHz): 1.208, 0.289, 0.234

23
CSc1ccc2ccc([N+](=O)[O-])cc2n1
C 1.9788 -1.5078 3.2115
S 0.2650 -2.0416 3.1909
C -0.3041 -1.2550 1.7348
C -1.6768 -1.4679 1.4021
C -2.1762 -0.8817 0.2812
C -1.3252 -0.0769 -0.5227
C -1.7672 0.5673 -1.6991
C -0.9090 1.3371 -2.4422
C 0.4188 1.4676 -2.0028
N 1.3383 2.2940 -2.7989
O 0.8904 2.8195 -3.8080
O 2.4891 2.4056 -2.4063
C 0.8962 0.8631 -0.8707
C 0.0170 0.0704 -0.1036
N 0.5143 -0.5231 1.0237
H 2.4181 -1.9574 4.0984
H 2.4922 -1.8530 2.3198
H 2.0359 -0.4254 3.2697
H -2.2898 -2.0865 2.0420
H -3.2103 -1.0181 -0.0059
H -2.7962 0.4463 -2.0093
H -1.2212 1.8392 -3.3433
H 1.9220 0.9843 -0.5614

**NCC(=O)/C=C(\O)c1ccc(N)cc1, C10H12N2O2**

Vibrational wavenumbers, cm⁻¹: 13, 35, 69, 94, 110, 160, 197, 209, 260, 308, 320, 344, 386, 394, 412, 476, 496, 562, 570, 594, 649, 691, 705, 742, 783, 802, 826, 850, 857, 915, 926, 957, 962, 980, 985, 1030, 1086, 1092, 1130, 1152, 1174, 1187, 1204, 1301, 1322, 1327, 1362, 1368, 1396, 1404, 1458, 1467, 1484, 1559, 1626, 1652, 1656, 1674, 1680, 1683, 3038, 3080, 3139, 3177, 3178, 3204, 3222, 3230, 3506, 3579, 3580, 3685
Zero-point energy: 554.7 kJ/mol
Entropy at 298.15 K (vibrations below 60 cm^-1 counted as 60): 482.4 J/(mol K)
Rotational constants (GHz): 2.403, 0.268, 0.242

26
NCC(=O)/C=C(\O)c1ccc(N)cc1
N 2.6336 -3.6625 2.8153
C 2.4736 -2.5124 1.9537
C 1.0469 -2.1784 1.5492
O 0.1190 -2.9199 1.9087
C 0.8390 -1.0006 0.7536
C -0.4186 -0.6403 0.3498
O -1.4754 -1.3704 0.6846
C -0.7343 0.5458 -0.4525
C -2.0689 0.8995 -0.6693
C -2.3980 2.0178 -1.4155
C -1.3987 2.8171 -1.9760
N -1.7234 3.9684 -2.6791
C -0.0611 2.4660 -1.7642
C 0.2616 1.3491 -1.0160
H 2.1125 -3.5144 3.6700
H 2.1979 -4.4660 2.3807
H 3.0487 -2.6608 1.0367
H 2.9014 -1.6311 2.4357
H 1.6901 -0.3925 0.4946
H -1.1231 -2.1259 1.2281
H -2.8495 0.2875 -0.2440
H -3.4372 2.2794 -1.5657
H -2.6441 3.9786 -3.0829
H -1.0208 4.2925 -3.3208
H 0.7249 3.0748 -2.1914
H 1.3040 1.0987 -0.8834

**CS(=O)(=O)[C@H](C=O)/C=C/c1ccc(C#N)cc1, C12H11NO3S**

Vibrational wavenumbers, cm⁻¹: 21, 34, 48, 56, 68, 86, 130, 145, 186, 198, 212, 234, 239, 282, 313, 354, 406, 412, 413, 436, 469, 518, 531, 551, 559, 655, 660, 720, 732, 751, 784, 838, 850, 855, 885, 952, 971, 975, 977, 991, 1002, 1015, 1038, 1128, 1142, 1156, 1198, 1215, 1223, 1239, 1256, 1311, 1329, 1341, 1353, 1373, 1382, 1416, 1443, 1456, 1464, 1547, 1605, 1657, 1696, 1770, 2279, 3014, 3063, 3064, 3156, 3169, 3179, 3185, 3188, 3196, 3212, 3212
Zero-point energy: 545.3 kJ/mol
Entropy at 298.15 K (vibrations below 60 cm^-1 counted as 60): 552.8 J/(mol K)
Rotational constants (GHz): 1.117, 0.167, 0.155

28
CS(=O)(=O)[C@H](C=O)/C=C/c1ccc(C#N)cc1
C 1.3192 -1.4900 -2.8391
S 2.6563 -1.1147 -1.7529
O 3.7555 -1.9865 -2.0521
O 2.8450 0.3036 -1.7315
C 2.0405 -1.6128 -0.1220
C 2.0201 -3.1324 -0.0990
O 1.0017 -3.7672 -0.2153
C 0.7257 -0.9874 0.2016
C 0.6150 0.2870 0.5945
C -0.6365 0.9806 0.9112
C -1.8597 0.3133 1.0517
C -3.0182 1.0127 1.3391
C -2.9733 2.4016 1.4955
C -4.1735 3.1275 1.7926
N -5.1432 3.7149 2.0298
C -1.7616 3.0795 1.3679
C -0.6067 2.3677 1.0809
H 1.6867 -1.2635 -3.8373
H 0.4736 -0.8562 -2.5890
H 1.0712 -2.5446 -2.7531
H 2.8492 -1.2502 0.5177
H 2.9989 -3.6202 -0.0020
H -0.1376 -1.6277 0.0748
H 1.5150 0.8885 0.6638
H -1.9071 -0.7615 0.9490
H -3.9593 0.4942 1.4498
H -1.7309 4.1517 1.4938
H 0.3338 2.8923 0.9795

**CS(=O)(=O)[C@H](C=O)/C=C\c1ccc(C#N)cc1, C12H11NO3S**

Vibrational wavenumbers, cm⁻¹: 31, 49, 57, 66, 77, 110, 124, 162, 184, 197, 216, 240, 271, 302, 328, 376, 399, 402, 412, 451, 484, 533, 546, 562, 600, 650, 670, 701, 734, 756, 783, 813, 830, 860, 885, 949, 971, 980, 983, 1007, 1008, 1020, 1040, 1103, 1135, 1159, 1199, 1214, 1224, 1230, 1256, 1290, 1320, 1348, 1355, 1374, 1410, 1432, 1449, 1457, 1466, 1547, 1600, 1658, 1692, 1770, 2281, 3010, 3063, 3075, 3155, 3169, 3181, 3186, 3189, 3202, 3211, 3213
Zero-point energy: 547.0 kJ/mol
Entropy at 298.15 K (vibrations below 60 cm^-1 counted as 60): 544.5 J/(mol K)
Rotational constants (GHz): 0.896, 0.211, 0.192

28
CS(=O)(=O)[C@H](C=O)/C=C\c1ccc(C#N)cc1
C 3.3637 1.9790 -0.3370
S 1.9145 1.8650 0.6597
O 0.8464 2.5368 -0.0192
O 2.2503 2.2279 2.0059
C 1.5437 0.0936 0.6986
C 2.6185 -0.5372 1.5794
O 3.6204 -1.0272 1.1237
C 1.4765 -0.5313 -0.6534
C 0.3658 -0.9338 -1.2851
C -1.0284 -0.8215 -0.8264
C -1.8691 -1.9287 -0.9943
C -3.1833 -1.8973 -0.5608
C -3.6840 -0.7379 0.0364
C -5.0452 -0.6986 0.4869
N -6.1438 -0.6733 0.8525
C -2.8672 0.3831 0.1813
C -1.5482 0.3417 -0.2507
H 3.1101 1.7223 -1.3610
H 3.6737 3.0192 -0.2676
H 4.1311 1.3226 0.0646
H 0.5849 0.0734 1.2213
H 2.4362 -0.4894 2.6611
H 2.4345 -0.7497 -1.1064
H 0.5035 -1.4664 -2.2192
H -1.4803 -2.8250 -1.4586
H -3.8238 -2.7585 -0.6812
H -3.2679 1.2844 0.6216
H -0.9327 1.2265 -0.1720